**Enthalpies of homolysis (computed, gas phase, 298.15 K, ±0.02 eV)**

**COCCOC**

bond  radicals formed    enthalpy of homolysis (eV)
C-O   [CH3] + COCC[O]    3.606
C-O   C[O] + [CH2]COC    3.700
C-C   [CH2]OC + [CH2]OC  3.581
C-H   [CH2]OCCOC + [H]   4.175
C-H   CO[CH]COC + [H]    4.115

**NC(=O)n1cncn1**

bond  radicals formed         enthalpy of homolysis (eV)
C-N   [NH2] + O=[C]n1cncn1    4.688
C-N   N[C]=O + C1=NC=N[N]1    4.344
N-H   [NH]C(=O)n1cncn1 + [H]  5.088
C-H   NC(=O)n1[c]ncn1 + [H]   5.212
C-H   NC(=O)n1cn[c]n1 + [H]   5.153

**C=Cc1ccnc2c(O)onc12**

bond  radicals formed               enthalpy of homolysis (eV)
C-C   [CH]=C + Oc1onc2[c]ccnc12     5.213
C-O   C=Cc1ccnc2[c]onc12 + [OH]     5.240
C-H   [CH]=Cc1ccnc2c(O)onc12 + [H]  4.854
C-H   C=[C]c1ccnc2c(O)onc12 + [H]   4.762
C-H   C=Cc1[c]cnc2c(O)onc12 + [H]   4.934
C-H   C=Cc1c[c]nc2c(O)onc12 + [H]   4.698
O-H   C=Cc1ccnc2c([O])onc12 + [H]   3.050